# Deprotonation enthalpies of COC=CC=CN (computed, isolated molecules, 298.15 K, ±0.4 kcal/mol)

| ion formed | atom | deprotonation enthalpy (kcal/mol) |
| --- | --- | --- |
| COC=CC=C[NH-] | N | 367.4 |